Computed positions (Å) and forces (kJ/mol/Å, ±0.9), distorted molecules. Atoms in the order of the SMILES, hydrogens last

# C[C@H](OC(F)(F)F)c1ccccc1

Energy above the relaxed shape: 424.8 kJ/mol

atom	x (Å)	y (Å)	z (Å)	Fx (kJ/mol/Å)	Fy (kJ/mol/Å)	Fz (kJ/mol/Å)
C1	1.795	-1.587	0.632	235.9	872.4	-385.8
C2	0.797	-0.165	0.780	782.4	-567.2	788.1
O3	0.198	-0.823	1.939	-242.8	452.5	267.0
C4	-0.285	0.308	2.810	359.6	-366.3	38.3
F5	0.795	0.836	3.480	-48.8	-15.5	-91.1
F6	-0.832	1.252	2.155	-116.6	102.2	-66.7
F7	-1.012	-0.208	3.755	-114.8	-13.1	-3.9
C8	-0.014	0.021	-0.229	-23.3	616.5	-671.1
C9	0.350	1.178	-1.120	181.7	-93.9	-2.1
C10	-0.337	1.408	-2.283	-134.5	-39.8	33.6
C11	-1.563	0.645	-2.583	348.4	93.5	118.3
C12	-1.845	-0.432	-1.792	246.6	205.5	136.3
C13	-1.041	-0.676	-0.600	-547.1	-351.2	-41.4
H14	2.536	-1.719	1.282	176.4	-71.7	349.1
H15	2.415	-1.269	-0.252	-41.8	-48.2	10.3
H16	1.203	-2.234	0.292	-440.2	-552.9	-175.2
H17	1.593	0.535	1.165	-143.8	4.8	-83.9
H18	1.385	1.705	-1.012	-204.1	-85.1	28.4
H19	-0.024	2.226	-2.941	-19.9	-39.8	21.0
H20	-1.994	1.007	-3.459	-138.6	-20.0	-111.1
H21	-2.704	-0.944	-1.951	-219.1	-174.6	-31.0
H22	-1.498	-1.441	0.130	104.2	92.0	-126.8

Bond to hydrogen, length, relaxed length, force on H away from its neighbour:
C1–H14 0.994 1.088 369.1
C1–H15 1.126 1.087 -44.7
C1–H16 0.941 1.089 720.7
C2–H17 1.128 1.091 -127.2
C9–H18 1.166 1.083 -216.9
C10–H19 1.095 1.081 -48.0
C11–H20 1.041 1.081 143.9
C12–H21 1.013 1.082 279.0
C13–H22 1.152 1.080 -182.8

# CP(C)CC(=S)OCc1ccc([N+](=O)[O-])cc1

Energy above the relaxed shape: 48.5 kJ/mol

atom	x (Å)	y (Å)	z (Å)	Fx (kJ/mol/Å)	Fy (kJ/mol/Å)	Fz (kJ/mol/Å)
C1	1.442	-3.380	-0.470	-56.6	152.4	-3.7
P2	0.056	-2.841	-1.608	66.2	-62.5	27.1
C3	0.379	-1.058	-1.671	176.6	63.3	43.7
C4	-1.387	-2.914	-0.464	-164.5	62.8	-97.8
C5	-1.401	-1.938	0.641	22.6	10.5	5.0
S6	-0.668	-2.122	2.074	34.3	-25.5	68.0
O7	-2.052	-0.862	0.261	-108.0	170.0	-17.4
C8	-2.168	0.325	1.126	172.3	-52.6	67.3
C9	-0.995	1.259	0.849	-5.8	37.1	-126.9
C10	-1.030	2.034	-0.344	-34.7	-37.8	59.4
C11	0.012	2.868	-0.709	34.4	-54.6	128.4
C12	1.102	2.888	0.163	74.2	59.6	-44.8
N13	2.265	3.765	-0.224	-37.3	-124.8	304.1
O14	3.199	3.795	0.592	-36.9	9.1	-99.8
O15	2.147	4.417	-1.209	28.6	105.0	-171.8
C16	1.187	2.177	1.351	64.1	-4.9	-28.0
C17	0.144	1.332	1.655	-117.1	17.0	-62.8
H18	1.254	-4.378	-0.167	11.0	-114.0	-8.9
H19	2.371	-3.254	-1.040	-16.6	-21.1	40.8
H20	1.433	-2.809	0.484	23.7	0.6	-72.4
H21	0.596	-0.609	-0.657	-33.8	-38.3	-97.7
H22	1.324	-0.918	-2.290	-115.2	-9.7	60.2
H23	-0.442	-0.549	-2.150	-15.0	25.9	-11.2
H24	-2.319	-2.743	-1.097	111.6	-15.3	66.4
H25	-1.471	-3.888	-0.056	14.8	-101.9	25.6
H26	-2.106	-0.014	2.180	-35.0	17.9	-60.7
H27	-3.093	0.827	0.889	-27.9	-29.8	-16.8
H28	-1.899	1.983	-0.984	-11.8	-5.4	0.8
H29	-0.012	3.502	-1.564	3.7	16.0	-46.5
H30	2.080	2.210	1.984	-41.8	17.4	-42.3
H31	0.161	0.725	2.507	20.1	-66.0	112.1

Bond to hydrogen, length, relaxed length, force on H away from its neighbour:
C1–H18 1.060 1.088 102.9
C1–H19 1.097 1.090 -37.7
C1–H20 1.112 1.089 -62.0
C3–H21 1.130 1.091 -109.4
C3–H22 1.138 1.090 -129.6
C3–H23 1.078 1.088 28.6
C4–H24 1.140 1.089 -130.5
C4–H25 1.059 1.089 102.4
C8–H26 1.109 1.087 -65.1
C8–H27 1.079 1.087 13.7
C10–H28 1.080 1.082 9.3
C11–H29 1.065 1.079 46.8
C16–H30 1.095 1.078 -58.0
C17–H31 1.046 1.081 129.9

# CP(C)(=O)CCCCC=O

Energy above the relaxed shape: 351.1 kJ/mol

atom	x (Å)	y (Å)	z (Å)	Fx (kJ/mol/Å)	Fy (kJ/mol/Å)	Fz (kJ/mol/Å)
C1	1.181	-2.172	-2.433	138.2	91.4	-63.1
P2	0.225	-1.331	-1.088	193.3	-257.6	177.2
C3	1.289	-1.709	0.398	228.5	581.2	47.1
O4	-1.066	-1.941	-0.729	-90.0	11.4	-80.7
C5	0.288	0.428	-1.382	364.4	-225.3	-24.3
C6	0.026	1.152	-0.133	29.2	504.5	-28.2
C7	-1.411	0.985	0.300	410.8	-54.2	677.9
C8	-1.749	1.821	1.541	-21.2	237.2	-240.7
C9	-1.109	1.447	2.725	751.1	-541.9	226.0
O10	-0.155	0.481	2.821	-462.4	405.7	-70.4
H11	1.283	-3.266	-2.280	-94.1	56.7	-20.3
H12	2.328	-1.902	-2.420	-220.4	21.3	-10.4
H13	0.690	-1.845	-3.411	87.5	-88.6	98.9
H14	2.438	-1.148	0.351	-284.2	-165.9	-22.4
H15	1.423	-2.717	0.568	6.0	-200.0	22.5
H16	0.883	-1.140	1.325	21.3	-125.7	-145.2
H17	1.287	0.506	-1.911	-5.0	33.9	150.4
H18	-0.179	0.604	-2.269	-279.3	92.9	-184.1
H19	0.037	2.322	-0.417	22.3	-201.2	39.7
H20	0.854	1.142	0.619	-104.8	-75.9	-47.9
H21	-1.992	1.162	-0.420	-441.8	148.6	-546.4
H22	-1.593	0.022	0.659	-17.5	-185.7	2.4
H23	-2.766	1.845	1.859	-135.9	-13.7	-44.1
H24	-1.534	2.938	1.386	-11.9	-119.2	17.9
H25	-1.137	1.991	3.637	-84.1	70.1	68.1

Bond to hydrogen, length, relaxed length, force on H away from its neighbour:
C1–H11 1.109 1.090 -67.4
C1–H12 1.178 1.089 -209.8
C1–H13 1.142 1.089 -147.7
C3–H14 1.280 1.091 -327.1
C3–H15 1.031 1.089 200.0
C3–H16 1.161 1.090 -185.0
C5–H17 1.133 1.093 -72.3
C5–H18 1.018 1.094 304.7
C6–H19 1.204 1.093 -204.7
C6–H20 1.119 1.091 -109.1
C7–H21 0.942 1.092 718.1
C7–H22 1.044 1.090 175.2
C8–H23 1.066 1.094 116.2
C8–H24 1.148 1.096 -120.6
C9–H25 1.062 1.105 96.6

# C=CCOC(=O)Cc1ccc(C#N)cc1

Energy above the relaxed shape: 95.6 kJ/mol

atom	x (Å)	y (Å)	z (Å)	Fx (kJ/mol/Å)	Fy (kJ/mol/Å)	Fz (kJ/mol/Å)
C1	-1.335	-0.981	-1.802	272.5	56.8	74.2
C2	-0.616	-0.904	-2.922	-55.7	36.8	-134.6
C3	0.864	-0.580	-3.063	-147.9	-185.6	80.6
O4	1.426	-0.355	-1.791	65.7	-88.6	2.8
C5	1.456	0.904	-1.380	178.8	-299.2	414.9
O6	1.068	1.817	-1.959	-153.2	389.5	-257.8
C7	2.011	0.953	0.102	-357.0	42.3	-137.9
C8	0.835	0.576	1.033	-36.1	203.2	-94.2
C9	-0.230	1.551	1.238	125.9	-444.7	150.8
C10	-1.267	1.166	2.089	38.0	166.8	-110.3
C11	-1.256	-0.081	2.689	-62.0	-36.6	22.0
C12	-2.383	-0.443	3.479	-457.7	-127.3	399.0
N13	-3.325	-0.711	4.212	432.7	118.7	-348.4
C14	-0.247	-1.006	2.481	-2.5	68.8	-89.5
C15	0.765	-0.682	1.587	39.1	2.6	88.5
H16	-0.846	-0.840	-0.823	-30.7	-7.7	-55.1
H17	-2.353	-1.130	-1.796	-192.1	-43.9	-16.1
H18	-1.146	-1.027	-3.899	52.9	6.6	83.3
H19	1.334	-1.465	-3.480	32.3	-1.0	6.3
H20	1.037	0.231	-3.699	8.8	125.4	-87.9
H21	2.770	0.275	0.190	197.1	-150.0	33.5
H22	2.306	1.963	0.218	43.7	83.3	45.2
H23	-0.148	2.449	0.767	-8.0	231.0	-103.5
H24	-2.068	1.895	2.241	9.7	-54.6	19.5
H25	-0.291	-1.959	2.934	-3.8	-74.6	43.8
H26	1.589	-1.364	1.478	9.3	-17.9	-29.0

Bond to hydrogen, length, relaxed length, force on H away from its neighbour:
C1–H16 1.103 1.081 -63.5
C1–H17 1.029 1.080 196.3
C2–H18 1.118 1.083 -98.6
C3–H19 1.085 1.089 12.4
C3–H20 1.045 1.090 152.3
C7–H21 1.022 1.088 248.9
C7–H22 1.059 1.087 96.6
C9–H23 1.017 1.081 251.2
C10–H24 1.094 1.080 -40.8
C14–H25 1.056 1.079 86.3
C15–H26 1.075 1.081 21.4

# CC(=O)/C=C\N(C)C

Energy above the relaxed shape: 257.2 kJ/mol

atom	x (Å)	y (Å)	z (Å)	Fx (kJ/mol/Å)	Fy (kJ/mol/Å)	Fz (kJ/mol/Å)
C1	0.699	0.303	-3.144	-149.6	-9.8	10.3
C2	-0.011	0.406	-1.737	448.7	93.6	196.5
O3	-1.133	0.705	-1.457	-125.9	4.0	-114.4
C4	1.046	0.352	-0.561	347.0	-13.8	-992.9
C5	0.872	0.244	0.672	193.5	35.5	477.9
N6	-0.216	-0.070	1.290	-421.1	-40.7	581.8
C7	-1.278	-0.852	0.814	-264.5	-83.1	-414.2
C8	-0.426	0.229	2.782	498.5	-28.7	20.0
H9	1.057	-0.750	-3.199	-24.2	69.8	-29.2
H10	-0.146	0.508	-3.837	79.4	-42.1	-3.7
H11	1.557	0.995	-3.398	-103.4	-63.0	91.3
H12	2.248	0.347	-0.947	-342.3	22.0	98.5
H13	1.762	0.394	1.282	-27.1	3.5	33.8
H14	-0.919	-1.458	-0.145	-73.0	108.7	197.7
H15	-2.231	-0.246	0.423	208.0	-84.0	56.2
H16	-1.769	-1.555	1.504	98.1	18.3	34.7
H17	-1.200	0.907	3.119	-3.9	47.1	-75.6
H18	0.710	0.584	3.151	-303.5	-23.4	-80.7
H19	-0.511	-0.667	3.424	-34.4	-13.8	-88.1

Bond to hydrogen, length, relaxed length, force on H away from its neighbour:
C1–H9 1.114 1.089 -72.3
C1–H10 1.112 1.086 -65.8
C1–H11 1.131 1.090 -137.5
C4–H12 1.262 1.081 -356.1
C5–H13 1.089 1.086 -2.7
C7–H14 1.190 1.087 -236.7
C7–H15 1.195 1.087 -226.8
C7–H16 1.101 1.090 -33.7
C8–H17 1.083 1.091 8.8
C8–H18 1.246 1.086 -307.3
C8–H19 1.106 1.091 -37.3

# C=C[C@H](CC(C)=O)C[C@@H](O)C=C

Energy above the relaxed shape: 48.7 kJ/mol

atom	x (Å)	y (Å)	z (Å)	Fx (kJ/mol/Å)	Fy (kJ/mol/Å)	Fz (kJ/mol/Å)
C1	-2.022	2.125	0.510	7.5	8.9	18.7
C2	-1.282	1.435	1.374	1.4	-30.5	37.0
C3	-0.727	0.036	1.231	-15.2	38.1	-7.1
C4	0.733	0.033	1.656	57.1	86.5	-230.8
C5	1.322	-1.312	1.752	83.5	-343.4	-8.8
C6	2.874	-1.452	1.630	-236.0	99.5	97.1
O7	0.653	-2.350	1.897	69.0	191.1	-12.0
C8	-0.971	-0.591	-0.132	-27.2	22.5	-74.9
C9	-0.142	0.049	-1.277	-6.0	-398.8	-38.9
O10	1.159	-0.604	-1.216	-5.6	36.8	16.5
C11	-0.725	-0.296	-2.622	-87.0	219.3	-66.2
C12	-1.085	0.708	-3.482	-3.8	-220.8	-24.0
H13	-2.380	3.117	0.763	1.1	-17.5	-11.2
H14	-2.286	1.704	-0.439	-14.3	5.0	-38.1
H15	-1.088	1.883	2.341	12.2	11.0	6.1
H16	-1.229	-0.590	1.956	-32.3	-19.7	27.4
H17	1.362	0.657	0.933	-71.6	-78.5	92.7
H18	0.850	0.474	2.603	7.7	75.0	135.4
H19	3.294	-0.693	2.257	55.2	38.1	40.3
H20	3.099	-1.213	0.636	47.3	20.2	-144.1
H21	3.191	-2.420	1.909	20.7	-87.7	21.2
H22	-0.751	-1.676	-0.100	-7.6	61.1	-8.8
H23	-2.045	-0.467	-0.399	59.0	-15.9	24.7
H24	-0.033	1.066	-1.181	18.3	234.3	31.2
H25	1.628	-0.366	-2.020	1.0	0.3	2.3
H26	-0.935	-1.332	-2.860	15.2	1.9	7.9
H27	-0.917	1.741	-3.269	10.2	40.5	23.4
H28	-1.551	0.467	-4.462	40.0	22.8	82.6

Bond to hydrogen, length, relaxed length, force on H away from its neighbour:
C1–H13 1.085 1.080 -19.0
C1–H14 1.071 1.081 35.3
C2–H15 1.083 1.086 12.2
C3–H16 1.081 1.095 44.8
C4–H17 1.144 1.090 -140.8
C4–H18 1.051 1.095 154.3
C6–H19 1.070 1.090 72.3
C6–H20 1.047 1.090 151.6
C6–H21 1.056 1.085 92.2
C8–H22 1.108 1.091 -61.6
C8–H23 1.114 1.090 -64.6
C9–H24 1.027 1.095 236.8
O10–H25 0.961 0.959 -1.4
C11–H26 1.084 1.084 -6.5
C12–H27 1.068 1.084 45.4
C12–H28 1.112 1.081 -94.5

# CC(=O)C/C=C/C=C/C=C\S(C)(=O)=O

Energy above the relaxed shape: 63.7 kJ/mol

atom	x (Å)	y (Å)	z (Å)	Fx (kJ/mol/Å)	Fy (kJ/mol/Å)	Fz (kJ/mol/Å)
C1	-5.400	-0.541	1.918	-0.8	-0.8	1.4
C2	-4.488	-0.178	0.775	1.3	-2.6	2.1
O3	-4.654	0.818	0.109	-0.8	3.1	-2.3
C4	-3.352	-1.149	0.498	-4.6	-2.7	0.5
C5	-2.321	-0.604	-0.428	-6.2	-8.0	18.7
C6	-1.007	-0.598	-0.162	3.5	87.1	-181.2
C7	-0.064	-0.011	-1.185	423.9	-379.6	884.1
C8	1.303	-0.048	-0.815	-226.7	64.8	-184.2
C9	2.235	0.508	-1.770	10.8	-5.8	14.8
C10	3.573	0.619	-1.681	14.0	3.1	-2.7
S11	4.581	0.082	-0.351	-7.8	2.1	-4.6
C12	4.830	1.558	0.589	1.1	1.7	0.1
O13	3.860	-0.840	0.481	-1.4	1.1	-0.5
O14	5.843	-0.294	-0.914	3.8	-1.5	0.5
H15	-6.263	0.116	1.928	-0.2	0.7	0.1
H16	-4.853	-0.441	2.857	-0.3	0.2	-0.1
H17	-5.717	-1.580	1.839	0.3	-0.4	-0.3
H18	-2.908	-1.468	1.444	-0.7	0.9	-0.9
H19	-3.822	-2.043	0.070	-0.5	-0.5	0.9
H20	-2.680	-0.176	-1.357	-0.4	-1.8	3.7
H21	-0.643	-1.009	0.774	26.4	11.7	-19.5
H22	-0.387	0.350	-2.008	-205.0	233.4	-531.8
H23	1.687	-0.463	0.106	-32.7	-4.3	-0.7
H24	1.789	0.889	-2.683	2.7	0.1	0.3
H25	4.152	1.059	-2.481	1.1	-0.6	0.8
H26	5.294	2.309	-0.044	-0.6	-1.7	1.0
H27	3.873	1.899	0.974	-0.3	0.0	-0.1
H28	5.497	1.284	1.404	0.1	0.2	0.1

Bond to hydrogen, length, relaxed length, force on H away from its neighbour:
C1–H15 1.085 1.085 0.6
C1–H16 1.091 1.091 -0.2
C1–H17 1.089 1.089 0.3
C4–H18 1.093 1.093 -1.3
C4–H19 1.097 1.097 0.3
C5–H20 1.084 1.084 -3.7
C6–H21 1.085 1.085 -12.4
C7–H22 0.955 1.085 615.9
C8–H23 1.081 1.081 -10.6
C9–H24 1.085 1.085 -1.3
C10–H25 1.081 1.081 -0.2
C12–H26 1.086 1.086 -2.0
C12–H27 1.086 1.086 0.2
C12–H28 1.088 1.088 0.1